# Calculated conformers (gas phase, atoms numbered as in the SMILES, hydrogens last, ±0.004 eV)

## F[C@H](Cc1ccc(Cl)cc1)C1CC1

conformer: shape | energy above the lowest (eV)
1: F1-C2-C3-C4 172°; C2-C3-C4-C5 -81°; F1-C2-C11-C12 -149° | 0.000
2: F1-C2-C3-C4 -68°; C2-C3-C4-C5 -102°; F1-C2-C11-C12 -82° | 0.005
3: F1-C2-C3-C4 66°; C2-C3-C4-C5 102°; F1-C2-C11-C12 -146° | 0.016
4: F1-C2-C3-C4 174°; C2-C3-C4-C5 -80°; F1-C2-C11-C12 -33° | 0.021
5: F1-C2-C3-C4 63°; C2-C3-C4-C5 -83°; F1-C2-C11-C12 -33° | 0.039

## F[C@H](Cc1ccc(Cl)cc1)c1cccs1

1: F1-C2-C3-C4 175°; C2-C3-C4-C5 -87°; F1-C2-C11-C12 -132° | 0.000
2: F1-C2-C3-C4 177°; C2-C3-C4-C5 -85°; F1-C2-C11-C12 50° | 0.034
3: F1-C2-C3-C4 178°; C2-C3-C4-C5 -83°; F1-C2-C11-C12 48° | 0.035
4: F1-C2-C3-C4 64°; C2-C3-C4-C5 -85°; F1-C2-C11-C12 -117° | 0.042

## F[C@H](Cc1ccccc1)[C@H]1CO1

1: F1-C2-C3-C4 177°; C2-C3-C4-C5 -84°; F1-C2-C10-C11 -9° | 0.000
2: F1-C2-C3-C4 172°; C2-C3-C4-C5 -75°; F1-C2-C10-C11 -151° | 0.007
3: F1-C2-C3-C4 -70°; C2-C3-C4-C5 -104°; F1-C2-C10-C11 -153° | 0.044
4: F1-C2-C3-C4 63°; C2-C3-C4-C5 -85°; F1-C2-C10-C11 -13° | 0.045

## F[C@H](Cc1ccccc1)Cc1ccc(Cl)cc1

1: F1-C2-C3-C4 175°; C2-C3-C4-C5 114°; F1-C2-C10-C11 70°; C2-C10-C11-C12 118° | 0.000
2: F1-C2-C3-C4 174°; C2-C3-C4-C5 -63°; F1-C2-C10-C11 67°; C2-C10-C11-C12 112° | 0.000
3: F1-C2-C3-C4 172°; C2-C3-C4-C5 -69°; F1-C2-C10-C11 -67°; C2-C10-C11-C12 84° | 0.020
4: F1-C2-C3-C4 156°; C2-C3-C4-C5 -65°; F1-C2-C10-C11 178°; C2-C10-C11-C12 -117° | 0.031
5: F1-C2-C3-C4 68°; C2-C3-C4-C5 -81°; F1-C2-C10-C11 -170°; C2-C10-C11-C12 -102° | 0.034

## F[C@H](Cc1ccccc1)Oc1ccccc1

1: F1-C2-C3-C4 172°; C2-C3-C4-C5 -94°; F1-C2-O10-C11 -81°; C2-O10-C11-C12 -158° | 0.000
2: F1-C2-C3-C4 169°; C2-C3-C4-C5 -99°; F1-C2-O10-C11 -76°; C2-O10-C11-C12 -167° | 0.006
3: F1-C2-C3-C4 64°; C2-C3-C4-C5 -84°; F1-C2-O10-C11 -77°; C2-O10-C11-C12 -162° | 0.019
4: F1-C2-C3-C4 63°; C2-C3-C4-C5 81°; F1-C2-O10-C11 -79°; C2-O10-C11-C12 20° | 0.023

## F[C@H](Cc1ccccc1)c1ccc(Cl)cc1

1: F1-C2-C3-C4 175°; C2-C3-C4-C5 -80°; F1-C2-C10-C11 36° | 0.000
2: F1-C2-C3-C4 176°; C2-C3-C4-C5 98°; F1-C2-C10-C11 36° | 0.001
3: F1-C2-C3-C4 -65°; C2-C3-C4-C5 -96°; F1-C2-C10-C11 30° | 0.014
4: F1-C2-C3-C4 -67°; C2-C3-C4-C5 -96°; F1-C2-C10-C11 28° | 0.015
5: F1-C2-C3-C4 64°; C2-C3-C4-C5 -83°; F1-C2-C10-C11 -147° | 0.052